Computed reaction enthalpies from bond strengths (isolated molecules, 298.15 K, bond dissociation enthalpies in kJ/mol, machine-learned potential, ±2 kJ/mol):

CC(N)(O)c1cccs1 + hydrogen chloride (Cl) -> CC(N)(O)Cl + thiophene (c1ccsc1); broken C-C in CC(N)(O)c1cccs1 434.4, Cl-H in hydrogen chloride (Cl) 431.1; formed C-Cl in CC(N)(O)Cl 352.3, C-H in thiophene (c1ccsc1) 493.2; ΔH 865.5 - 845.5 = 20.0 kJ/mol

CCC(N)(O)C1CC1 + water (O) -> hydrogen peroxide (OO) + CCC(N)C1CC1; broken O-C in CCC(N)(O)C1CC1 394.4, O-H in water (O) 496.4; formed O-O in hydrogen peroxide (OO) 209.5, C-H in CCC(N)C1CC1 380.9; ΔH 890.8 - 590.4 = 300.4 kJ/mol

CCC(N)(O)CCC#N + chloromethane (CCl) -> methane (C) + CCC(N)(O)C(Cl)CC#N; broken H-C in CCC(N)(O)CCC#N 422.6, C-Cl in chloromethane (CCl) 349.7; formed H-C in methane (C) 438.0, C-Cl in CCC(N)(O)C(Cl)CC#N 355.0; ΔH 772.3 - 793.0 = -20.7 kJ/mol

COC(=O)C(N)(O)CN + hydrogen sulfide (S) -> NCS + COC(=O)C(N)O; broken C-C in COC(=O)C(N)(O)CN 278.0, S-H in hydrogen sulfide (S) 380.5; formed C-S in NCS 288.9, C-H in COC(=O)C(N)O 327.7; ΔH 658.5 - 616.6 = 41.9 kJ/mol

COC(N)(O)CCC#N + ammonia (N) -> N#CCN + COC(C)(N)O; broken C-C in COC(N)(O)CCC#N 356.0, N-H in ammonia (N) 448.6; formed C-N in N#CCN 325.7, C-H in COC(C)(N)O 429.4; ΔH 804.6 - 755.1 = 49.5 kJ/mol

COCC(C)(N)O + methane (C) -> methylamine (CN) + COCC(C)O; broken N-C in COCC(C)(N)O 371.1, C-H in methane (C) 438.0; formed N-C in methylamine (CN) 352.4, C-H in COCC(C)O 393.6; ΔH 809.1 - 746.0 = 63.1 kJ/mol